Acidities, calculated (gas phase, 298.15 K, machine-learned potential, ±2 kJ/mol)

C=CCOC(=O)NCN:

ion formed: atom | deprotonation enthalpy (kJ/mol)
C=CCOC(=O)[N-]CN: N | 1488
C=CCOC(=O)NC[NH-]: N | 1599

C=CCOC(=O)NCN(C)C:

C=CCOC(=O)[N-]CN(C)C: N | 1492